## Reaction enthalpies from bond strengths, calculated (gas phase, 298.15 K, bond dissociation enthalpies in kJ/mol, machine-learned potential, ±2 kJ/mol)

CSC(=O)CCO + N → CN + O=C(S)CCO; broken C-S in CSC(=O)CCO 326, N-H in N 449; formed C-N in CN 352, S-H in O=C(S)CCO 372; ΔH 775 - 724 = 51 kJ/mol

CSC(=O)CN(C)C + CCl → CSC(C)=O + CN(C)CCl; broken C-C in CSC(=O)CN(C)C 312, C-Cl in CCl 350; formed C-C in CSC(C)=O 350, C-Cl in CN(C)CCl 343; ΔH 662 - 693 = -31 kJ/mol

CSC(=O)CNC(C)=O + S → CC(=O)NCC(=O)S + CS; broken C-S in CSC(=O)CNC(C)=O 319, S-H in S 380; formed C-S in CC(=O)NCC(=O)S 316, S-H in CS 360; ΔH 699 - 676 = 23 kJ/mol

CSC(=O)CP(C)C + Cl → CSC(=O)Cl + CP(C)C; broken C-C in CSC(=O)CP(C)C 333, Cl-H in Cl 431; formed C-Cl in CSC(=O)Cl 331, C-H in CP(C)C 408; ΔH 764 - 739 = 25 kJ/mol

CSCSC(C)=O + CCl → CSC(C)=O + CSCCl; broken S-C in CSCSC(C)=O 292, C-Cl in CCl 350; formed S-C in CSC(C)=O 324, C-Cl in CSCCl 318; ΔH 642 - 642 = 0 kJ/mol

NCC(=O)SCB(O)O + CCl → C + NCC(=O)SC(Cl)B(O)O; broken H-C in NCC(=O)SCB(O)O 378, C-Cl in CCl 350; formed H-C in C 438, C-Cl in NCC(=O)SC(Cl)B(O)O 293; ΔH 728 - 731 = -3 kJ/mol